# Enthalpies of homolysis, computed (isolated molecules, 298.15 K, machine-learned potential, ±0.6 kcal/mol)

## C=Cc1c[nH]c2cc([N+](=O)[O-])ccc12

bond: radicals formed | enthalpy of homolysis (kcal/mol)
C-C: [CH]=C + O=[N+]([O-])c1ccc2[c]c[nH]c2c1 | 123.7
C-H: [CH]=Cc1c[nH]c2cc([N+](=O)[O-])ccc12 + [H] | 110.3
C-H: C=[C]c1c[nH]c2cc([N+](=O)[O-])ccc12 + [H] | 103.6
C-H: C=Cc1[c][nH]c2cc([N+](=O)[O-])ccc12 + [H] | 119.7
N-H: C=CC1=C[N]c2cc([N+](=O)[O-])ccc21 + [H] | 87.8
C-H: C=Cc1c[nH]c2[c]c([N+](=O)[O-])ccc12 + [H] | 116.3
C-H: C=Cc1c[nH]c2cc([N+](=O)[O-])[c]cc12 + [H] | 115.7
C-H: C=Cc1c[nH]c2cc([N+](=O)[O-])c[c]c12 + [H] | 112.3
C-N: C=Cc1c[nH]c2c[c]ccc12 + O=[N+][O-] | 75.3

## C=Cc1ccc2c(C#N)c[nH]c2c1

C-C: [CH]=C + N#Cc1c[nH]c2c[c]ccc12 | 116.5
C-C: C=Cc1ccc2[c]c[nH]c2c1 + [C]#N | 142.9
C-H: [CH]=Cc1ccc2c(C#N)c[nH]c2c1 + [H] | 111.0
C-H: C=[C]c1ccc2c(C#N)c[nH]c2c1 + [H] | 103.0
C-H: C=Cc1[c]cc2c(C#N)c[nH]c2c1 + [H] | 112.7
C-H: C=Cc1c[c]c2c(C#N)c[nH]c2c1 + [H] | 114.3
C-H: C=Cc1ccc2c(C#N)[c][nH]c2c1 + [H] | 120.7
N-H: C=Cc1ccc2c(c1)[N]C=C2C#N + [H] | 91.3
C-H: C=Cc1[c]c2[nH]cc(C#N)c2cc1 + [H] | 113.9

## C=Cc1ccc2c(C(=O)OC)c[nH]c2c1

C-C: [CH]=C + COC(=O)c1c[nH]c2c[c]ccc12 | 116.1
C-C: C=Cc1ccc2[c]c[nH]c2c1 + CO[C]=O | 117.0
C-O: C=Cc1ccc2c([C]=O)c[nH]c2c1 + C[O] | 99.3
C-O: C=Cc1ccc2c(C([O])=O)c[nH]c2c1 + [CH3] | 87.2
C-H: [CH]=Cc1ccc2c(C(=O)OC)c[nH]c2c1 + [H] | 110.8
C-H: C=[C]c1ccc2c(C(=O)OC)c[nH]c2c1 + [H] | 102.8
C-H: C=Cc1[c]cc2c(C(=O)OC)c[nH]c2c1 + [H] | 112.4
C-H: C=Cc1c[c]c2c(C(=O)OC)c[nH]c2c1 + [H] | 114.0
C-H: [CH2]OC(=O)c1c[nH]c2cc(C=C)ccc12 + [H] | 98.9
C-H: C=Cc1ccc2c(C(=O)OC)[c][nH]c2c1 + [H] | 120.2
N-H: C=Cc1ccc2c(c1)[N]C=C2C(=O)OC + [H] | 92.1
C-H: C=Cc1[c]c2[nH]cc(C(=O)OC)c2cc1 + [H] | 113.4